Bond dissociation enthalpies of CC(C)CC(=O)CS, calculated (isolated molecules, 298.15 K, ±1.9 kJ/mol)

bond: radicals formed | bond dissociation enthalpy (kJ/mol)
C-S: [CH2]C(=O)CC(C)C + [SH] | 287.9
C-C: CC(C)C[C]=O + [CH2]S | 322.7
C-H: CC(C)CC(=O)[CH]S + [H] | 342.3
C-C: C[CH]C + [CH2]C(=O)CS | 346.4
C-C: [CH2]C(C)C + O=[C]CS | 355.5
S-H: CC(C)CC(=O)C[S] + [H] | 367.2
C-C: [CH3] + C[CH]CC(=O)CS | 370.7
C-H: CC(C)[CH]C(=O)CS + [H] | 385.2
C-H: C[C](C)CC(=O)CS + [H] | 406.2
C-H: [CH2]C(C)CC(=O)CS + [H] | 428.0